## Calculated conformers (isolated molecules, atoms numbered as in the SMILES, hydrogens last, from a machine-learned potential, ±0.1 kcal/mol)

### CC(=O)N[C@@H]1C[C@@H]2NCC[C@@H]2[C@H]1CSc1ccns1

| conformer | shape | ΔE (kcal/mol) |
| --- | --- | --- |
| 1 | C1-C2-N4-C5 -176°; C2-N4-C5-C6 -147°; C11-C12-C13-S14 -70°; C12-C13-S14-C15 -74°; C13-S14-C15-C16 167° | 0.00 |
| 2 | C1-C2-N4-C5 -179°; C2-N4-C5-C6 64°; C11-C12-C13-S14 68°; C12-C13-S14-C15 86°; C13-S14-C15-C16 -124° | 0.17 |
| 3 | C1-C2-N4-C5 179°; C2-N4-C5-C6 61°; C11-C12-C13-S14 -85°; C12-C13-S14-C15 -67°; C13-S14-C15-C16 103° | 0.70 |
| 4 | C1-C2-N4-C5 -180°; C2-N4-C5-C6 -146°; C11-C12-C13-S14 -64°; C12-C13-S14-C15 -65°; C13-S14-C15-C16 149° | 0.77 |
| 5 | C1-C2-N4-C5 178°; C2-N4-C5-C6 64°; C11-C12-C13-S14 68°; C12-C13-S14-C15 90°; C13-S14-C15-C16 58° | 0.92 |

### CC(=O)N[C@@H]1C[C@@H]2NCC[C@H]2[C@@H]1CSc1ccns1

| conformer | shape | ΔE (kcal/mol) |
| --- | --- | --- |
| 1 | C1-C2-N4-C5 176°; C2-N4-C5-C6 -156°; C11-C12-C13-S14 74°; C12-C13-S14-C15 73°; C13-S14-C15-C16 13° | 0.00 |
| 2 | C1-C2-N4-C5 177°; C2-N4-C5-C6 -149°; C11-C12-C13-S14 -47°; C12-C13-S14-C15 86°; C13-S14-C15-C16 55° | 0.58 |
| 3 | C1-C2-N4-C5 177°; C2-N4-C5-C6 -153°; C11-C12-C13-S14 62°; C12-C13-S14-C15 63°; C13-S14-C15-C16 -143° | 1.13 |
| 4 | C1-C2-N4-C5 180°; C2-N4-C5-C6 57°; C11-C12-C13-S14 177°; C12-C13-S14-C15 -68°; C13-S14-C15-C16 112° | 1.78 |
| 5 | C1-C2-N4-C5 -173°; C2-N4-C5-C6 58°; C11-C12-C13-S14 158°; C12-C13-S14-C15 87°; C13-S14-C15-C16 74° | 1.87 |

### CC(=O)N[C@@H]1C[C@@H]2NCC[C@H]2[C@H]1CSc1ccns1

| conformer | shape | ΔE (kcal/mol) |
| --- | --- | --- |
| 1 | C1-C2-N4-C5 -175°; C2-N4-C5-C6 -157°; C11-C12-C13-S14 -74°; C12-C13-S14-C15 -69°; C13-S14-C15-C16 158° | 0.00 |
| 2 | C1-C2-N4-C5 171°; C2-N4-C5-C6 70°; C11-C12-C13-S14 170°; C12-C13-S14-C15 55°; C13-S14-C15-C16 34° | 0.22 |
| 3 | C1-C2-N4-C5 -172°; C2-N4-C5-C6 -156°; C11-C12-C13-S14 -75°; C12-C13-S14-C15 -68°; C13-S14-C15-C16 154° | 1.00 |
| 4 | C1-C2-N4-C5 -179°; C2-N4-C5-C6 -169°; C11-C12-C13-S14 54°; C12-C13-S14-C15 83°; C13-S14-C15-C16 36° | 1.23 |
| 5 | C1-C2-N4-C5 171°; C2-N4-C5-C6 69°; C11-C12-C13-S14 173°; C12-C13-S14-C15 61°; C13-S14-C15-C16 -139° | 1.24 |

### CC(=O)N[C@@H]1C[C@H]2NCC[C@@H]2[C@@H]1CSc1ccns1

| conformer | shape | ΔE (kcal/mol) |
| --- | --- | --- |
| 1 | C1-C2-N4-C5 174°; C2-N4-C5-C6 -159°; C11-C12-C13-S14 75°; C12-C13-S14-C15 73°; C13-S14-C15-C16 13° | 0.00 |
| 2 | C1-C2-N4-C5 -177°; C2-N4-C5-C6 -160°; C11-C12-C13-S14 166°; C12-C13-S14-C15 -63°; C13-S14-C15-C16 -84° | 1.60 |
| 3 | C1-C2-N4-C5 -175°; C2-N4-C5-C6 48°; C11-C12-C13-S14 81°; C12-C13-S14-C15 74°; C13-S14-C15-C16 12° | 1.61 |
| 4 | C1-C2-N4-C5 -177°; C2-N4-C5-C6 44°; C11-C12-C13-S14 166°; C12-C13-S14-C15 -76°; C13-S14-C15-C16 172° | 2.06 |